**Computed bond dissociation enthalpy by substituent (isolated molecules, 298.15 K, from a machine-learned potential, ±0.5 kcal/mol)**

substituent: molecule, product, bond dissociation enthalpy (kcal/mol)
- H: C[Si](C)(C)CC(=O)CCO, [CH2][Si](C)(C)C + O=[C]CCO, 86.4
- vinyl: C=CC(O)CC(=O)C[Si](C)(C)C, C=CC(O)C[C]=O + [CH2][Si](C)(C)C, 86.7
- hydroxymethyl: C[Si](C)(C)CC(=O)CC(O)CO, [CH2][Si](C)(C)C + O=[C]CC(O)CO, 86.8
- benzyl: C[Si](C)(C)CC(=O)CC(O)Cc1ccccc1, [CH2][Si](C)(C)C + O=[C]CC(O)Cc1ccccc1, 87.7
- chloromethyl: C[Si](C)(C)CC(=O)CC(O)CCl, [CH2][Si](C)(C)C + O=[C]CC(O)CCl, 87.7
- trifluoromethyl: C[Si](C)(C)CC(=O)CC(O)C(F)(F)F, [CH2][Si](C)(C)C + O=[C]CC(O)C(F)(F)F, 88.3
- formyl: C[Si](C)(C)CC(=O)CC(O)C=O, [CH2][Si](C)(C)C + O=[C]CC(O)C=O, 88.7

substituent: molecule | product | bond dissociation enthalpy (kcal/mol)
- silyl: silylcyclopentane, [SiH3]C1CCCC1 | [SiH3]C1[CH]CCC1 + [H] | 94.8
- dihydroxyboryl: dihydroxyborylcyclopentane, OB(O)C1CCCC1 | OB(O)C1[CH]CCC1 + [H] | 94.9
- chloro: chlorocyclopentane, ClC1CCCC1 | ClC1[CH]CCC1 + [H] | 95.7
- 4-methylphenyl: (4-methylphenyl)cyclopentane, Cc1ccc(C2CCCC2)cc1 | Cc1ccc(C2[CH]CCC2)cc1 + [H] | 96.1
- methoxymethyl: methoxymethylcyclopentane, COCC1CCCC1 | COCC1[CH]CCC1 + [H] | 96.6
- 2-hydroxyethyl: (2-hydroxyethyl)cyclopentane, OCCC1CCCC1 | OCCC1[CH]CCC1 + [H] | 96.8
- acetyl: acetylcyclopentane, CC(=O)C1CCCC1 | CC(=O)C1[CH]CCC1 + [H] | 97.0
- dimethylamino: dimethylaminocyclopentane, CN(C)C1CCCC1 | CN(C)C1[CH]CCC1 + [H] | 97.4